## Conformers of C[S@@](=O)[C@@H](C=O)/C=C/CCl (computed, gas phase, atoms numbered as in the SMILES, hydrogens last, machine-learned potential, ±0.4 kJ/mol)

conformer: shape, ΔE (kJ/mol)
- 1: C1-S2-C4-C5 -66°; S2-C4-C5-O6 105°; S2-C4-C7-C8 77°; C7-C8-C9-Cl10 114°, 0.0
- 2: C1-S2-C4-C5 -65°; S2-C4-C5-O6 101°; S2-C4-C7-C8 82°; C7-C8-C9-Cl10 -118°, 1.4
- 3: C1-S2-C4-C5 -66°; S2-C4-C5-O6 102°; S2-C4-C7-C8 84°; C7-C8-C9-Cl10 4°, 2.8
- 4: C1-S2-C4-C5 175°; S2-C4-C5-O6 -110°; S2-C4-C7-C8 124°; C7-C8-C9-Cl10 116°, 4.4
- 5: C1-S2-C4-C5 173°; S2-C4-C5-O6 -107°; S2-C4-C7-C8 124°; C7-C8-C9-Cl10 -117°, 7.1